Conformers, calculated (gas phase, atoms numbered as in the SMILES, hydrogens last, ±0.1 kcal/mol)

**C(#Cn1cnnn1)[C@@H]1CCN[C@H]2CCNC[C@H]2C1**

conformer: shape, relative energy (kcal/mol)
1: N11 on C12 axial; C18 on C17 equatorial, 0.00
2: N11 on C12 equatorial; C18 on C17 axial, 1.05
3: N11 on C12 axial; C18 on C17 equatorial, 1.11
4: N11 on C12 axial; C18 on C17 equatorial, 3.13
5: differs in other angles, 7.32

**C(#Cn1nc2c(n1)CCC2)CN(c1ccncn1)C1NCCCN1**

1: C1-C11-N12-C13 73°; C11-N12-C13-C14 -160°; C11-N12-C19-N20 79°; N12 on C19 equatorial, 0.00
2: C1-C11-N12-C13 69°; C11-N12-C13-C14 3°; C11-N12-C19-N20 -56°; N12 on C19 equatorial, 0.19
3: C1-C11-N12-C13 -86°; C11-N12-C13-C14 -178°; C11-N12-C19-N20 -14°; N12 on C19 equatorial, 0.28
4: C1-C11-N12-C13 79°; C11-N12-C13-C14 -1°; C11-N12-C19-N20 105°; N12 on C19 equatorial, 0.96
5: C1-C11-N12-C13 -74°; C11-N12-C13-C14 3°; C11-N12-C19-N20 74°; N12 on C19 equatorial, 1.17

**C(#Cn1nnc2cccnc21)c1cccc2ccccc12**

1: differs in other angles, 0.00
2: differs in other angles, 0.45

**C(=C(/CO[C@@H]1CCCOC1)c1ccccc1)/c1ncon1**

1: C1-C2-C3-O4 -149°; C2-C3-O4-C5 67°; C3-O4-C5-C6 -153°; C1-C2-C11-C12 -140°; C2-C1-C17-N18 166°; O4 on C5 equatorial, 0.00
2: C1-C2-C3-O4 83°; C2-C3-O4-C5 -164°; C3-O4-C5-C6 -74°; C1-C2-C11-C12 -146°; C2-C1-C17-N18 171°; O4 on C5 equatorial, 0.85
3: C1-C2-C3-O4 129°; C2-C3-O4-C5 -178°; C3-O4-C5-C6 -160°; C1-C2-C11-C12 147°; C2-C1-C17-N18 -1°; O4 on C5 equatorial, 1.25
4: C1-C2-C3-O4 -146°; C2-C3-O4-C5 89°; C3-O4-C5-C6 -81°; C1-C2-C11-C12 -146°; C2-C1-C17-N18 163°; O4 on C5 axial, 1.31
5: C1-C2-C3-O4 113°; C2-C3-O4-C5 103°; C3-O4-C5-C6 -151°; C1-C2-C11-C12 125°; C2-C1-C17-N18 4°; O4 on C5 equatorial, 2.34

**C(=C(\CO[C@@H]1CCCOC1)c1ccccc1)/c1ncon1**

1: C1-C2-C3-O4 130°; C2-C3-O4-C5 -64°; C3-O4-C5-C6 -82°; C1-C2-C11-C12 -60°; C2-C1-C17-N18 163°; O4 on C5 equatorial, 0.00
2: C1-C2-C3-O4 -117°; C2-C3-O4-C5 -142°; C3-O4-C5-C6 -160°; C1-C2-C11-C12 76°; C2-C1-C17-N18 8°; O4 on C5 equatorial, 0.11
3: C1-C2-C3-O4 118°; C2-C3-O4-C5 154°; C3-O4-C5-C6 -167°; C1-C2-C11-C12 117°; C2-C1-C17-N18 -12°; O4 on C5 equatorial, 0.34
4: C1-C2-C3-O4 -5°; C2-C3-O4-C5 -106°; C3-O4-C5-C6 -170°; C1-C2-C11-C12 86°; C2-C1-C17-N18 -174°; O4 on C5 equatorial, 0.40
5: C1-C2-C3-O4 -118°; C2-C3-O4-C5 -157°; C3-O4-C5-C6 -71°; C1-C2-C11-C12 94°; C2-C1-C17-N18 -3°; O4 on C5 equatorial, 0.44

**C(=C/[C@@]1(CC2CCCCC2)CNCN1)/c1cccs1**

1: C1-C2-C3-C4 155°; C2-C3-C4-C5 -52°; C3-C4-C5-C6 -68°; C2-C1-C15-C16 78°; C4 on C5 equatorial, 0.00
2: C1-C2-C3-C4 162°; C2-C3-C4-C5 -51°; C3-C4-C5-C6 -61°; C2-C1-C15-C16 74°; C4 on C5 equatorial, 0.06
3: C1-C2-C3-C4 97°; C2-C3-C4-C5 -170°; C3-C4-C5-C6 -140°; C2-C1-C15-C16 126°; C4 on C5 equatorial, 0.79
4: C1-C2-C3-C4 62°; C2-C3-C4-C5 55°; C3-C4-C5-C6 50°; C2-C1-C15-C16 20°; C4 on C5 equatorial, 1.29
5: C1-C2-C3-C4 144°; C2-C3-C4-C5 -179°; C3-C4-C5-C6 -124°; C2-C1-C15-C16 119°; C4 on C5 equatorial, 2.05